Enthalpies of homolysis of BrCC=Cc1ccccc1, computed (gas phase, 298.15 K, machine-learned potential, ±0.02 eV)

| bond | radicals formed | enthalpy of homolysis (eV) |
| --- | --- | --- |
| C-Br | [Br] + [CH2]C=Cc1ccccc1 | 2.257 |
| C-C | [CH2]Br + [CH]=Cc1ccccc1 | 4.390 |
| C-C | [CH]=CCBr + [c]1ccccc1 | 5.090 |
| C-H | Br[CH]C=Cc1ccccc1 + [H] | 3.536 |
| C-H | BrC[C]=Cc1ccccc1 + [H] | 4.650 |
| C-H | BrCC=[C]c1ccccc1 + [H] | 4.533 |
| C-H | BrCC=Cc1[c]cccc1 + [H] | 4.862 |
| C-H | BrCC=Cc1c[c]ccc1 + [H] | 4.886 |
| C-H | BrCC=Cc1cc[c]cc1 + [H] | 4.902 |